Electron affinities of radicals (calculated, isolated molecules, 298.15 K, ±0.02 eV)

radical                       anion                          electron affinity (eV)
[CH2]C(=O)c1nc(-c2ccccc2)cs1  [CH2-]C(=O)c1nc(-c2ccccc2)cs1  2.420
[C]#CCOC(=O)C(O)C1CC1         [C-]#CCOC(=O)C(O)C1CC1         3.510
C#CCOC(=O)[C](O)C1CC1         C#CCOC(=O)[C-](O)C1CC1         1.272
C#CCOC(=O)C([O])C1CC1         C#CCOC(=O)C([O-])C1CC1         2.585
[CH2]C(=O)C1CCOC1=O           [CH2-]C(=O)C1CCOC1=O           2.299
CC(=O)[C]1CCOC1=O             CC(=O)[C-]1CCOC1=O             2.775
[O]C(=O)CC1CN1c1ccc(Cl)cc1    O=C([O-])CC1CN1c1ccc(Cl)cc1    3.822
O=C(O)[CH]C1CN1c1ccc(Cl)cc1   O=C(O)[CH-]C1CN1c1ccc(Cl)cc1   2.242